**Bond dissociation enthalpies, computed (isolated molecules, 298.15 K, some bonds left out, machine-learned potential, ±1.9 kJ/mol)**

**CP(C)C1C=CCC1**

bond: radicals formed; bond dissociation enthalpy (kJ/mol)
- C-P: methyl radical ([CH3]) + C[P]C1C=CCC1; 311
- C-P: C[P]C + [CH]1C=CCC1; 240
- C-H: [CH2]P(C)C1C=CCC1 + hydrogen atom ([H]); 405
- C-H: CP(C)[C]1C=CCC1 + hydrogen atom ([H]); 341
- C-H: CP(C)C1[C]=CCC1 + hydrogen atom ([H]); 475
- C-H: CP(C)C1C=[C]CC1 + hydrogen atom ([H]); 475
- C-H: CP(C)C1C=C[CH]C1 + hydrogen atom ([H]); 351
- C-H: CP(C)C1[CH]CC=C1 + hydrogen atom ([H]); 399

**CCOC(=O)CC(C)=O**

- C-C: methyl radical ([CH3]) + [CH2]OC(=O)CC(C)=O; 380
- C-O: ethyl radical ([CH2]C) + CC(=O)CC([O])=O; 379
- C-O: CC[O] + CC(=O)C[C]=O; 419
- C-C: CCO[C]=O + [CH2]C(C)=O; 359
- C-C: [CH2]C(=O)OCC + acetyl radical (C[C]=O); 327
- C-C: CCOC(=O)C[C]=O + methyl radical ([CH3]); 357
- C-H: [CH2]COC(=O)CC(C)=O + hydrogen atom ([H]); 431
- C-H: C[CH]OC(=O)CC(C)=O + hydrogen atom ([H]); 411
- C-H: CCOC(=O)[CH]C(C)=O + hydrogen atom ([H]); 385
- C-H: [CH2]C(=O)CC(=O)OCC + hydrogen atom ([H]); 402

**CN=NCCCO**

- C-N: methyl radical ([CH3]) + [N]=NCCCO; 227
- C-N: CN=[N] + [CH2]CCO; 234
- C-C: [CH2]N=NC + [CH2]CO; 333
- C-C: [CH2]CN=NC + [CH2]O; 370
- C-O: [CH2]CCN=NC + hydroxyl radical ([OH]); 401
- C-H: [CH2]N=NCCCO + hydrogen atom ([H]); 370
- C-H: CN=N[CH]CCO + hydrogen atom ([H]); 353
- C-H: CN=NC[CH]CO + hydrogen atom ([H]); 421
- C-H: CN=NCC[CH]O + hydrogen atom ([H]); 392
- O-H: CN=NCCC[O] + hydrogen atom ([H]); 449

**CP(C)CN=C=O**

- C-P: methyl radical ([CH3]) + C[P]CN=C=O; 319
- C-P: C[P]C + [CH2]N=C=O; 276
- C-N: [CH2]P(C)C + [N]=C=O; 357
- C-H: [CH2]P(C)CN=C=O + hydrogen atom ([H]); 413
- C-H: CP(C)[CH]N=C=O + hydrogen atom ([H]); 379

**CCCSSC**

- C-C: methyl radical ([CH3]) + [CH2]CSSC; 370
- C-C: ethyl radical ([CH2]C) + [CH2]SSC; 350
- C-S: [CH2]CC + CS[S]; 247
- S-S: CCC[S] + C[S]; 270
- C-S: CCCS[S] + methyl radical ([CH3]); 244
- C-H: [CH2]CCSSC + hydrogen atom ([H]); 424
- C-H: C[CH]CSSC + hydrogen atom ([H]); 406
- C-H: CC[CH]SSC + hydrogen atom ([H]); 395
- C-H: [CH2]SSCCC + hydrogen atom ([H]); 398

**CC(O)(O)[N+](=O)[O-]**

- C-C: methyl radical ([CH3]) + O=[N+]([O-])[C](O)O; 323
- C-O: C[C](O)[N+](=O)[O-] + hydroxyl radical ([OH]); 370
- C-H: [CH2]C(O)(O)[N+](=O)[O-] + hydrogen atom ([H]); 437
- O-H: CC([O])(O)[N+](=O)[O-] + hydrogen atom ([H]); 464
- C-N: C[C](O)O + O=[N+][O-]; 257

**CC(=O)OCCCF**

- C-C: methyl radical ([CH3]) + O=[C]OCCCF; 395
- C-O: acetyl radical (C[C]=O) + [O]CCCF; 418
- C-O: CC([O])=O + [CH2]CCF; 374
- C-C: [CH2]OC(C)=O + [CH2]CF; 379
- C-C: [CH2]COC(C)=O + [CH2]F; 390
- C-F: [CH2]CCOC(C)=O + fluorine atom ([F]); 475
- C-H: [CH2]C(=O)OCCCF + hydrogen atom ([H]); 412
- C-H: CC(=O)O[CH]CCF + hydrogen atom ([H]); 413
- C-H: CC(=O)OC[CH]CF + hydrogen atom ([H]); 427
- C-H: CC(=O)OCC[CH]F + hydrogen atom ([H]); 419

**CSC1COCCC1O**

- C-S: methyl radical ([CH3]) + OC1CCOCC1[S]; 307
- C-S: C[S] + OC1[CH]COCC1; 317
- C-O: CSC1[CH]CCOC1 + hydroxyl radical ([OH]); 407
- C-H: [CH2]SC1COCCC1O + hydrogen atom ([H]); 394
- C-H: CS[C]1COCCC1O + hydrogen atom ([H]); 399
- C-H: CSC1[CH]OCCC1O + hydrogen atom ([H]); 403
- C-H: CSC1CO[CH]CC1O + hydrogen atom ([H]); 403
- C-H: CSC1COCC[C]1O + hydrogen atom ([H]); 387
- O-H: CSC1COCCC1[O] + hydrogen atom ([H]); 448